Computed binding of pairs of molecules (isolated molecules, best geometry found, against the relaxed molecules far apart, machine-learned potential, ±0.1 kcal/mol):

{"pair": "CC(=O)C[SiH2]F with ethane (CC)", "interaction_energy_kcal_per_mol": -2.4, "closest_contact": "O···H 2.65 Å"}